Bond strengths, calculated (isolated molecules, 298.15 K, some bonds left out, machine-learned potential, ±2 kJ/mol)

CNC(=S)NC(=O)O:

bond: radicals formed, bond dissociation enthalpy (kJ/mol)
C-N: [CH3] + [NH]C(=S)NC(=O)O, 349
C-H: [CH2]NC(=S)NC(=O)O + [H], 391
C-N: CNC([NH])=S + O=[C]O, 401
N-H: CNC(=S)[N]C(=O)O + [H], 408
C-N: C[NH] + O=C(O)N[C]=S, 420
N-H: C[N]C(=S)NC(=O)O + [H], 423
C-N: CN[C]=S + [NH]C(=O)O, 424
O-H: CNC(=S)NC([O])=O + [H], 426
C-O: CNC(=S)N[C]=O + [OH], 463

CNC(=S)NOC(F)(F)F:

N-O: CNC([NH])=S + [O]C(F)(F)F, 241
C-O: CNC(=S)N[O] + F[C](F)F, 285
C-N: CN[C]=S + [NH]OC(F)(F)F, 321
C-N: [CH3] + [NH]C(=S)NOC(F)(F)F, 352
N-H: CNC(=S)[N]OC(F)(F)F + [H], 364
C-N: C[NH] + FC(F)(F)ON[C]=S, 391
C-H: [CH2]NC(=S)NOC(F)(F)F + [H], 394
N-H: C[N]C(=S)NOC(F)(F)F + [H], 423
C-F: CNC(=S)NO[C](F)F + [F], 536

COC(=O)NC(=S)NCN:

C-O: [CH3] + NCNC(=S)NC([O])=O, 334
C-N: COC(=O)NC([NH])=S + [CH2]N, 339
C-N: [CH2]NC(=S)NC(=O)OC + [NH2], 345
C-H: COC(=O)NC(=S)N[CH]N + [H], 386
C-N: CO[C]=O + [NH]C(=S)NCN, 412
N-H: COC(=O)[N]C(=S)NCN + [H], 417
C-H: [CH2]OC(=O)NC(=S)NCN + [H], 419
C-N: COC(=O)N[C]=S + [NH]CN, 420
C-N: COC([NH])=O + NCN[C]=S, 422
C-O: C[O] + NCNC(=S)N[C]=O, 426
N-H: COC(=O)NC(=S)NC[NH] + [H], 428
N-H: COC(=O)NC(=S)[N]CN + [H], 437

COCNC(=S)NC(C)(C)C:

C-N: COCNC([NH])=S + C[C](C)C, 334
C-N: [CH2]OC + CC(C)(C)NC([NH])=S, 337
C-O: C[O] + [CH2]NC(=S)NC(C)(C)C, 347
C-C: COCNC(=S)N[C](C)C + [CH3], 350
C-O: [CH3] + CC(C)(C)NC(=S)NC[O], 360
C-N: COC[NH] + CC(C)(C)N[C]=S, 374
C-N: COCN[C]=S + CC(C)(C)[NH], 377
C-H: CO[CH]NC(=S)NC(C)(C)C + [H], 399
C-H: [CH2]OCNC(=S)NC(C)(C)C + [H], 409
N-H: COCNC(=S)[N]C(C)(C)C + [H], 417
N-H: COC[N]C(=S)NC(C)(C)C + [H], 418
C-H: [CH2]C(C)(C)NC(=S)NCOC + [H], 432

COCNC(=S)NCl:

Cl-N: COCNC([NH])=S + [Cl], 220
C-N: COCN[C]=S + [NH]Cl, 327
C-O: C[O] + [CH2]NC(=S)NCl, 344
C-O: [CH3] + [O]CNC(=S)NCl, 351
C-N: [CH2]OC + [NH]C(=S)NCl, 353
N-H: COCNC(=S)[N]Cl + [H], 373
C-H: CO[CH]NC(=S)NCl + [H], 392
C-H: [CH2]OCNC(=S)NCl + [H], 408
N-H: COC[N]C(=S)NCl + [H], 422

COCNC(N)=S:

C-N: [CH2]OC + [NH]C(N)=S, 343
C-O: C[O] + [CH2]NC(N)=S, 347
C-O: [CH3] + NC(=S)NC[O], 358
C-N: COC[NH] + N[C]=S, 391
C-N: COCN[C]=S + [NH2], 394
C-H: CO[CH]NC(N)=S + [H], 399
C-H: [CH2]OCNC(N)=S + [H], 410
N-H: COCNC([NH])=S + [H], 414
N-H: COC[N]C(N)=S + [H], 422